## Torsional profiles of c1ccc([C@@H]2CCO2)cc1 (calculated, gas phase, the rest relaxed at each angle, atoms numbered as in the SMILES, hydrogens last, machine-learned potential, ±0.4 kJ/mol)

C3-C4-C5-C6 angle (degrees)	relative energy (kJ/mol)
-120	1
-60	2
0	9
60	1
120	2
180	9